# Vibrations (calculated, gas phase, harmonic)

## C#Cc1cc(CN)cc(C(F)(F)F)n1, C9H7F3N2

Frequencies (harmonic, cm-1): 24, 43, 96, 109, 142, 146, 183, 256, 259, 304, 312, 366, 372, 448, 493, 517, 538, 557, 601, 638, 653, 666, 693, 728, 772, 842, 887, 899, 940, 949, 1005, 1010, 1094, 1142, 1182, 1185, 1210, 1214, 1253, 1275, 1331, 1386, 1418, 1458, 1474, 1505, 1613, 1651, 1666, 2174, 3000, 3063, 3211, 3223, 3462, 3512, 3603
Zero-point energy: 92.6 kcal/mol
Entropy at 298.15 K (vibrations below 60 cm^-1 counted as 60): 471.2 J/(mol K)
Rotational constants (GHz): 0.852, 0.497, 0.334

## O=C(Nc1nccc2cc[nH]c12)c1ccccc1, C14H11N3O

Frequencies (harmonic, cm-1): 25, 41, 64, 95, 153, 181, 213, 225, 275, 295, 312, 410, 422, 460, 496, 552, 569, 594, 602, 624, 637, 674, 679, 702, 717, 724, 733, 763, 788, 808, 834, 864, 879, 889, 905, 920, 949, 966, 996, 1014, 1017, 1042, 1054, 1086, 1104, 1104, 1135, 1169, 1176, 1203, 1241, 1265, 1291, 1310, 1330, 1354, 1355, 1391, 1450, 1470, 1482, 1510, 1528, 1539, 1564, 1604, 1630, 1651, 1666, 1724, 3179, 3186, 3189, 3200, 3209, 3210, 3215, 3253, 3270, 3533, 3604
Zero-point energy: 142.3 kcal/mol
Entropy at 298.15 K (vibrations below 60 cm^-1 counted as 60): 486.5 J/(mol K)
Rotational constants (GHz): 1.151, 0.220, 0.188